**Calculated enthalpies of isomers (isolated molecules, 298.15 K)**

C17H24N2O2Si (±0.3 kcal/mol):

{"isomer": "C[Si@@](CC#CC1C[C@H]2COC[C@@H]2C1)(CCO)c1ccnnc1", "delta_h_relative_to_the_lowest_isomer_listed_kcal_per_mol": 11.8}
{"isomer": "C[Si@@](CC#C[C@H]1C[C@H]2COC[C@H]2C1)(CCO)c1ccnnc1", "delta_h_relative_to_the_lowest_isomer_listed_kcal_per_mol": 0.0}
{"isomer": "C[Si@@](CC#C[C@@H]1C[C@H]2COC[C@H]2C1)(CCO)c1ccnnc1", "delta_h_relative_to_the_lowest_isomer_listed_kcal_per_mol": 1.3}
{"isomer": "C[Si@@](CC#CC1C[C@@H]2COC[C@H]2C1)(CCO)c1ccnnc1", "delta_h_relative_to_the_lowest_isomer_listed_kcal_per_mol": 12.1}

C7H14O2 (±0.19 kcal/mol):

{"isomer": "CC[C@@H]1CO[C@@H](OC)C1", "delta_h_relative_to_the_lowest_isomer_listed_kcal_per_mol": 0.0}
{"isomer": "CC[C@@H]1CO[C@H](OC)C1", "delta_h_relative_to_the_lowest_isomer_listed_kcal_per_mol": 0.2}

C8H18NPS (±0.2 kcal/mol):

{"isomer": "C[C@@H]1CCS[C@]1(C)NP(C)C", "delta_h_relative_to_the_lowest_isomer_listed_kcal_per_mol": 1.1}
{"isomer": "C[C@@H]1CCS[C@@]1(C)NP(C)C", "delta_h_relative_to_the_lowest_isomer_listed_kcal_per_mol": 0.0}

C9H14O (±0.2 kcal/mol):

{"isomer": "C=C/C=C/[C@@H]1C[C@@H]1COC", "delta_h_relative_to_the_lowest_isomer_listed_kcal_per_mol": 0.1}
{"isomer": "C=C/C=C\\[C@@H]1C[C@@H]1COC", "delta_h_relative_to_the_lowest_isomer_listed_kcal_per_mol": 1.7}
{"isomer": "C=C/C=C\\[C@@H]1C[C@H]1COC", "delta_h_relative_to_the_lowest_isomer_listed_kcal_per_mol": 0.0}
{"isomer": "C=C/C=C/[C@@H]1C[C@H]1COC", "delta_h_relative_to_the_lowest_isomer_listed_kcal_per_mol": 0.0}

C14H25ClN4O3S (±0.3 kcal/mol):

{"isomer": "NC[C@@]1(/C=N/[C@@H]2CC[C@@H]3O[C@@H]3[C@H]2S(N)(=O)=O)CCCNC[C@@H]1Cl", "delta_h_relative_to_the_lowest_isomer_listed_kcal_per_mol": 4.9}
{"isomer": "NC[C@@]1(/C=N/[C@@H]2CC[C@H]3O[C@H]3[C@@H]2S(N)(=O)=O)CCCNC[C@@H]1Cl", "delta_h_relative_to_the_lowest_isomer_listed_kcal_per_mol": 0.0}
{"isomer": "NC[C@@]1(/C=N/[C@@H]2CC[C@@H]3O[C@@H]3[C@@H]2S(N)(=O)=O)CCCNC[C@@H]1Cl", "delta_h_relative_to_the_lowest_isomer_listed_kcal_per_mol": 4.1}

C7H6N2O2 (±0.5 kcal/mol):

{"isomer": "C=Cc1cccnc1[N+](=O)[O-]", "delta_h_relative_to_the_lowest_isomer_listed_kcal_per_mol": 87.4}
{"isomer": "COC(=O)c1ccc(C#N)[nH]1", "delta_h_relative_to_the_lowest_isomer_listed_kcal_per_mol": 8.8}
{"isomer": "CC(=O)Nc1ccc(C#N)o1", "delta_h_relative_to_the_lowest_isomer_listed_kcal_per_mol": 17.8}
{"isomer": "CC(=O)Oc1ccc(C#N)[nH]1", "delta_h_relative_to_the_lowest_isomer_listed_kcal_per_mol": 12.0}
{"isomer": "C#CCc1ccc([N+](=O)[O-])[nH]1", "delta_h_relative_to_the_lowest_isomer_listed_kcal_per_mol": 111.1}
{"isomer": "CC#Cc1ccc([N+](=O)[O-])[nH]1", "delta_h_relative_to_the_lowest_isomer_listed_kcal_per_mol": 105.2}
{"isomer": "NC(=O)c1cccnc1C=O", "delta_h_relative_to_the_lowest_isomer_listed_kcal_per_mol": 2.9}
{"isomer": "NC(=O)c1ncccc1C=O", "delta_h_relative_to_the_lowest_isomer_listed_kcal_per_mol": 0.0}

C15H29N3S (±0.8 kcal/mol):

{"isomer": "CCN[C@@H]1CS[C@@H]2[C@@H](CC)[C@@H]3CCCN[C@@H]3N[C@H]2C1", "delta_h_relative_to_the_lowest_isomer_listed_kcal_per_mol": 0.0}
{"isomer": "CN([C@@H]1CCC[C@H]2CCNC[C@@H]2C1)[C@H]1CNCSC1", "delta_h_relative_to_the_lowest_isomer_listed_kcal_per_mol": 20.7}
{"isomer": "CC(C)[C@@H]1C[C@@H]2[C@H]3SCN[C@H]3N(C)C[C@H](N(C)C)[C@H]21", "delta_h_relative_to_the_lowest_isomer_listed_kcal_per_mol": 38.2}

C5H8ClNO3 (±0.2 kcal/mol):

{"isomer": "O=[N+]([O-])[C@@H]1CCC[C@H](Cl)O1", "delta_h_relative_to_the_lowest_isomer_listed_kcal_per_mol": 1.5}
{"isomer": "O=[N+]([O-])[C@@H]1CCC[C@@H](Cl)O1", "delta_h_relative_to_the_lowest_isomer_listed_kcal_per_mol": 0.0}